# Vibrations, calculated (gas phase, harmonic)

## C(=N/[C@H]1C[C@@H]2CNCC[C@@H]21)/NNc1nnns1, C9H15N7S

Vibrational wavenumbers, cm⁻¹: 19, 32, 41, 70, 81, 137, 155, 198, 223, 248, 276, 321, 330, 366, 400, 437, 464, 501, 504, 540, 584, 594, 617, 644, 662, 678, 694, 735, 779, 783, 812, 836, 875, 908, 915, 936, 940, 963, 983, 1016, 1039, 1050, 1074, 1074, 1108, 1136, 1153, 1174, 1184, 1198, 1229, 1238, 1241, 1258, 1274, 1288, 1300, 1326, 1349, 1355, 1355, 1364, 1374, 1382, 1391, 1404, 1437, 1474, 1477, 1482, 1489, 1497, 1500, 1574, 1717, 2966, 3008, 3022, 3027, 3048, 3062, 3066, 3076, 3078, 3088, 3135, 3165, 3507, 3547, 3560
Zero-point energy: 163.9 kcal/mol
Entropy at 298.15 K (vibrations below 60 cm^-1 counted as 60): 520.3 J/(mol K)
Rotational constants (GHz): 0.913, 0.195, 0.171

## C(=N/[C@H]1CC[C@@H]2CC[C@H]21)/c1ccc2c(c1)CCCCC2, C19H25N

Vibrational wavenumbers, cm⁻¹: 22, 35, 42, 76, 98, 116, 125, 186, 195, 232, 255, 276, 302, 325, 330, 355, 382, 402, 423, 450, 474, 479, 516, 534, 584, 616, 649, 664, 717, 724, 734, 763, 785, 814, 826, 832, 842, 854, 872, 888, 897, 904, 915, 928, 931, 955, 967, 973, 984, 989, 995, 1008, 1049, 1054, 1065, 1083, 1100, 1118, 1121, 1142, 1164, 1171, 1174, 1177, 1207, 1209, 1224, 1230, 1232, 1240, 1250, 1255, 1261, 1271, 1288, 1294, 1296, 1317, 1324, 1326, 1337, 1365, 1370, 1374, 1381, 1393, 1396, 1402, 1419, 1422, 1455, 1480, 1486, 1487, 1488, 1488, 1497, 1502, 1504, 1508, 1537, 1614, 1656, 1683, 2995, 3012, 3015, 3016, 3024, 3026, 3039, 3041, 3050, 3060, 3064, 3064, 3066, 3070, 3076, 3077, 3080, 3085, 3102, 3121, 3122, 3133, 3166, 3182, 3183
Zero-point energy: 251.6 kcal/mol
Entropy at 298.15 K (vibrations below 60 cm^-1 counted as 60): 551.5 J/(mol K)
Rotational constants (GHz): 0.646, 0.182, 0.161

## C(=N\[C@H]1CC[C@H]2CC[C@H]21)/c1ccc2c(c1)CCCCC2, C19H25N

Vibrational wavenumbers, cm⁻¹: 15, 37, 50, 64, 109, 114, 127, 145, 200, 218, 247, 279, 298, 332, 340, 353, 374, 382, 426, 450, 462, 483, 524, 550, 606, 618, 638, 656, 725, 729, 754, 762, 780, 807, 815, 838, 856, 869, 884, 892, 900, 910, 921, 928, 959, 963, 974, 980, 984, 993, 995, 1006, 1036, 1048, 1051, 1080, 1095, 1099, 1110, 1120, 1152, 1163, 1180, 1200, 1205, 1211, 1216, 1228, 1240, 1243, 1264, 1265, 1273, 1277, 1288, 1298, 1300, 1321, 1323, 1331, 1333, 1339, 1351, 1361, 1367, 1373, 1380, 1395, 1402, 1408, 1454, 1473, 1485, 1487, 1488, 1488, 1494, 1497, 1502, 1502, 1542, 1619, 1658, 1699, 2981, 2994, 3012, 3017, 3017, 3025, 3027, 3040, 3058, 3063, 3064, 3068, 3071, 3071, 3076, 3078, 3081, 3083, 3098, 3110, 3116, 3133, 3152, 3169, 3204
Zero-point energy: 251.4 kcal/mol
Entropy at 298.15 K (vibrations below 60 cm^-1 counted as 60): 554.9 J/(mol K)
Rotational constants (GHz): 1.000, 0.131, 0.126